# Proton affinities (calculated, isolated molecules, 298.15 K, from a machine-learned potential, ±0.6 kcal/mol)

## C#Cc1nc2ccc(-c3ccccc3)cc2[nH]1

ion formed	atom	proton affinity (kcal/mol)
C#Cc1[nH]c2cc(-c3ccccc3)ccc2[nH+]1	N	229.6

## CN(C)C1CCC(B(O)O)CCNC1

ion formed	atom	proton affinity (kcal/mol)
C[NH+](C)C1CCC(B(O)O)CCNC1	N	236.1
CN(C)C1CCC(B(O)O)CC[NH2+]C1	N	231.2
CN(C)C1CCC(B(O)[OH2+])CCNC1	O	189.9

## CC(C)CC(O)=CCl

ion formed	atom	proton affinity (kcal/mol)
CC(C)CC([OH2+])=CCl	O	177.7